Bonds broken and formed (calculated, gas phase, 298.15 K, bond dissociation enthalpies in kcal/mol, ±0.4 kcal/mol)

C=C(S)C1CC1 + C → CS + C=CC1CC1: ΔH 7.8 kcal/mol
  broken: S-C in C=C(S)C1CC1 83.9, C-H in C 104.7
  formed: S-C in CS 74.4, C-H in C=CC1CC1 106.4